Calculated tautomers (gas phase, 298.15 K, ±3 kJ/mol)

tautomer A: tautomer B | ΔH (A to B) (kJ/mol) | ΔG (A to B) (kJ/mol)
CN(C)c1cccc(C(O)=NCS)c1: CN(C)c1cccc(C(=O)NCS)c1 | -56.5 | -57.2